**Reaction thermochemistry, computed (isolated molecules, 298.15 K, from a machine-learned potential, ±3 kJ/mol)**

reaction	type	reaction enthalpy (kJ/mol)
CC(=O)OC(C)C(=O)O + methane, C → ethane, CC + CC(OC=O)C(=O)O	exchange of groups with methane	44.1
CC(=O)OC(C)C(=O)O + chlorine, ClCl → CC(OC(=O)CCl)C(=O)O + hydrogen chloride, Cl	chlorination of a saturated carbon	-95.3
CC(=O)OC(C)C(=O)O + chlorine, ClCl → CC(=O)OC(CCl)C(=O)O + hydrogen chloride, Cl	chlorination of a saturated carbon	-106.2
CC(=O)OC(C)C(=O)O → ethyl acetate, CCOC(C)=O + carbon dioxide, O=C=O	loss of carbon dioxide	-28.7
CC(=O)OC(C)C(=O)O + water, O → acetic acid, CC(=O)O + lactic acid, CC(O)C(=O)O	hydrolysis of the C(=O)-O bond	6.0
CC(=O)OC(C)C(=O)O + methanol, CO → COC(=O)C(C)OC(C)=O + water, O	esterification with methanol	-21.9
CC(=O)OC(C)C(=O)O + methylamine, CN → CNC(=O)C(C)OC(C)=O + water, O	condensation of the acid with methylamine	-34.7